# Computed conformers of O=C(Cc1cnsn1)C1CCCCC1 (gas phase, atoms numbered as in the SMILES, hydrogens last, ±0.1 kcal/mol)

| conformer | shape | ΔE (kcal/mol) |
| --- | --- | --- |
| 1 | O1-C2-C3-C4 68°; C2-C3-C4-C5 -61°; O1-C2-C9-C10 13°; C2 on C9 equatorial | 0.00 |
| 2 | O1-C2-C3-C4 -80°; C2-C3-C4-C5 59°; O1-C2-C9-C10 127°; C2 on C9 axial | 0.00 |
| 3 | O1-C2-C3-C4 74°; C2-C3-C4-C5 -62°; O1-C2-C9-C10 107°; C2 on C9 equatorial | 0.44 |
| 4 | O1-C2-C3-C4 75°; C2-C3-C4-C5 -61°; O1-C2-C9-C10 -123°; C2 on C9 equatorial | 0.81 |
| 5 | O1-C2-C3-C4 -106°; C2-C3-C4-C5 67°; O1-C2-C9-C10 -150°; C2 on C9 equatorial | 0.89 |